Distorted molecules: computed positions (bohr), relaxed positions (bohr), forces (hartree/bohr, ±0.00018) and work on the way back, half of force times distance (hartree); atoms in the order of the SMILES, hydrogens last

# FC(F)COC(=S)CC(F)F

17
positions, relaxed positions, forces, work
F -4.930 2.843 2.647 -4.997 2.892 2.700 -0.0218 -0.0001 0.0211 0.0013
C -2.842 2.499 4.111 -2.730 2.606 3.846 0.0988 0.0821 -0.2252 0.0398
F -3.026 2.452 6.346 -3.135 2.564 6.375 -0.0466 -0.0068 0.1816 0.0048
C -1.538 0.282 3.149 -1.558 0.124 3.103 -0.0165 -0.0884 -0.0422 0.0081
O -1.076 0.339 0.305 -0.975 0.340 0.485 0.0169 -0.0040 0.0250 0.0031
C 0.219 -1.862 -0.941 0.128 -1.626 -0.633 -0.0734 0.0825 0.0613 0.0225
S 0.630 -4.138 0.884 0.875 -4.275 0.735 0.0232 -0.0519 0.0030 0.0062
C 0.594 -0.940 -3.553 0.662 -1.043 -3.363 0.0309 -0.1283 0.0327 0.0108
C 3.401 -0.556 -3.466 3.472 -0.784 -3.799 -0.0769 0.0837 -0.1296 0.0093
F 3.648 -0.388 -6.320 3.904 -0.326 -6.281 0.0209 0.0177 0.0333 0.0039
F 4.406 1.363 -2.304 4.369 1.233 -2.485 -0.0077 0.0196 0.0028 -0.0014
H -1.458 4.182 3.458 -1.565 4.237 3.385 -0.0327 -0.0207 0.0166 0.0006
H 0.086 -0.230 4.317 0.158 -0.212 4.188 0.0045 0.0061 -0.0107 0.0009
H -2.955 -1.315 3.425 -2.882 -1.417 3.426 0.0185 0.0117 -0.0023 0.0001
H -0.088 -2.739 -4.783 -0.022 -2.587 -4.532 0.0265 0.0523 0.0179 0.0071
H -0.388 0.638 -3.706 -0.248 0.714 -3.916 -0.0440 0.0705 -0.0188 0.0016
H 4.383 -2.012 -3.232 4.544 -2.445 -3.234 0.0794 -0.1260 0.0335 0.0336

Sum of the work: 0.1522 hartree. Energy above the relaxed shape: 0.1566 hartree

# O=C(O)CC1=CCC[C@@H]1C(=O)O

22
positions, relaxed positions, forces, work
O 4.437 -1.739 2.156 4.354 -1.697 2.353 -0.0878 0.0576 0.0779 0.0125
C 2.952 -0.283 3.481 3.317 -0.065 3.547 0.1520 0.0089 -0.0245 0.0279
O 3.960 0.781 6.056 3.989 0.531 5.932 0.0170 -0.0920 -0.0612 0.0155
C 1.136 1.672 2.499 1.151 1.559 2.662 0.0388 -0.0053 0.0302 0.0031
C 0.317 1.139 0.052 0.378 1.019 0.007 -0.0049 -0.0560 -0.0380 0.0041
C 0.483 2.588 -1.898 0.404 2.645 -1.921 -0.0225 0.0137 -0.0539 0.0019
C -0.571 1.332 -4.289 -0.561 1.491 -4.331 0.0071 0.0748 -0.0381 0.0068
C -0.516 -1.371 -3.632 -0.531 -1.353 -3.727 0.0435 -0.0266 -0.0298 0.0008
C -0.770 -1.456 -0.821 -0.676 -1.522 -0.839 0.0644 -0.0330 0.0432 0.0037
C -3.315 -1.544 0.215 -3.362 -1.774 0.088 -0.1293 -0.0533 -0.0622 0.0131
O -5.327 -1.482 -1.349 -5.246 -1.574 -1.168 0.0999 0.0081 0.0964 0.0124
O -3.519 -2.340 2.731 -3.451 -2.221 2.607 0.0499 0.0251 -0.0497 0.0063
H 5.450 -0.550 6.199 5.369 -0.580 6.366 -0.0445 0.0459 0.0025 0.0013
H 1.806 3.631 2.783 1.713 3.528 2.877 0.0005 -0.0161 0.0036 0.0010
H -0.262 1.191 3.706 -0.408 1.239 3.978 -0.0621 0.0065 0.0475 0.0111
H 1.031 4.491 -1.744 1.012 4.591 -1.764 0.0092 0.0226 -0.0040 0.0011
H -2.514 2.082 -4.843 -2.471 2.158 -4.734 0.0182 -0.0115 0.0178 0.0009
H 0.528 2.021 -6.055 0.609 1.958 -5.958 -0.0090 -0.0209 0.0282 0.0017
H -2.028 -2.276 -4.620 -2.054 -2.383 -4.638 -0.0044 -0.0166 -0.0027 0.0010
H 1.524 -2.246 -4.234 1.267 -2.156 -4.321 -0.0521 0.0187 0.0165 0.0068
H 0.548 -3.252 -0.107 0.421 -3.077 -0.055 -0.0401 0.0484 -0.0064 0.0066
H -5.205 -2.270 3.192 -5.222 -2.316 3.043 -0.0439 0.0011 0.0066 -0.0001

Sum of the work: 0.1395 hartree. Energy above the relaxed shape: 0.1495 hartree

# CC(=O)C/C=C/C=C/c1ccc(C)cc1

31
positions, relaxed positions, forces, work
C 1.764 -10.045 -1.557 1.764 -10.045 -1.557 0.0563 0.0765 -0.0707 0.0000
C 4.134 -9.157 -0.257 4.134 -9.157 -0.257 0.0010 0.0015 -0.0020 0.0000
O 6.224 -9.657 -1.038 6.224 -9.657 -1.038 0.0003 0.0000 0.0006 0.0000
C 3.772 -7.514 2.076 3.772 -7.514 2.076 0.0008 0.0000 -0.0004 0.0000
C 3.434 -4.816 1.280 3.434 -4.816 1.280 0.0000 -0.0008 0.0003 0.0000
C 1.299 -3.490 1.607 1.299 -3.490 1.607 0.0001 0.0005 -0.0004 0.0000
C 0.980 -0.896 0.798 0.980 -0.896 0.798 -0.0002 0.0001 0.0001 0.0000
C -1.169 0.413 1.167 -1.169 0.413 1.167 0.0000 -0.0003 0.0002 0.0000
C -1.665 3.024 0.416 -1.665 3.024 0.416 0.0002 0.0001 -0.0003 0.0000
C -3.890 4.191 1.222 -3.890 4.191 1.222 0.0002 -0.0007 0.0001 0.0000
C -4.437 6.677 0.571 -4.437 6.677 0.571 -0.0002 0.0006 -0.0001 0.0000
C -2.787 8.078 -0.921 -2.787 8.078 -0.921 0.0004 -0.0004 0.0000 0.0000
C -3.358 10.761 -1.646 -3.358 10.761 -1.646 0.0005 0.0002 -0.0002 0.0000
C -0.565 6.906 -1.746 -0.565 6.906 -1.746 -0.0008 0.0001 0.0005 0.0000
C -0.009 4.434 -1.097 -0.009 4.434 -1.097 -0.0004 0.0000 0.0003 0.0000
H 0.502 -8.449 -1.886 0.502 -8.449 -1.886 0.0015 0.0010 -0.0012 0.0000
H 0.890 -11.206 -0.473 0.771 -11.365 -0.325 -0.0601 -0.0801 0.0744 0.0154
H 2.228 -10.965 -3.328 2.228 -10.965 -3.328 0.0010 0.0015 -0.0012 0.0000
H 2.121 -8.141 3.137 2.121 -8.141 3.137 -0.0005 -0.0001 0.0004 0.0000
H 5.458 -7.721 3.240 5.458 -7.721 3.240 -0.0002 0.0000 0.0000 0.0000
H 5.033 -3.938 0.346 5.033 -3.938 0.346 0.0002 0.0002 -0.0002 0.0000
H -0.299 -4.376 2.540 -0.299 -4.376 2.540 -0.0003 -0.0001 0.0003 0.0000
H 2.583 -0.017 -0.127 2.583 -0.017 -0.127 -0.0001 -0.0001 -0.0001 0.0000
H -2.710 -0.532 2.139 -2.710 -0.532 2.139 0.0001 0.0001 0.0000 0.0000
H -5.203 3.135 2.383 -5.203 3.135 2.383 0.0001 0.0002 -0.0001 0.0000
H -6.172 7.536 1.232 -6.172 7.536 1.232 0.0001 -0.0001 -0.0001 0.0000
H -3.484 10.961 -3.692 -3.484 10.961 -3.692 -0.0001 0.0000 0.0000 0.0000
H -1.872 12.032 -0.995 -1.872 12.032 -0.995 -0.0003 -0.0001 0.0000 0.0000
H -5.138 11.386 -0.831 -5.138 11.386 -0.831 -0.0002 0.0001 0.0001 0.0000
H 0.739 7.953 -2.922 0.739 7.953 -2.922 0.0004 0.0002 -0.0003 0.0000
H 1.717 3.589 -1.787 1.717 3.589 -1.787 0.0001 -0.0002 0.0000 0.0000

Sum of the work: 0.0154 hartree. Energy above the relaxed shape: 0.0136 hartree

# CC(=O)NCCOO

17
positions, relaxed positions, forces, work
C 2.002 3.902 -2.448 2.232 3.625 -2.382 0.2179 -0.2074 0.2942 0.0635
C 0.391 1.594 -1.605 0.268 1.745 -1.551 -0.0855 0.0104 0.0242 0.0067
O -0.825 0.497 -3.327 -0.997 0.565 -3.093 0.0370 0.0176 0.0490 0.0031
N -0.390 1.393 1.207 -0.017 1.458 0.972 0.0700 0.0595 -0.0861 0.0251
C -1.887 -0.576 2.342 -1.706 -0.410 2.042 0.0879 -0.0702 -0.3257 0.0510
C -0.411 -2.852 2.504 -0.462 -2.983 2.368 0.0381 0.0083 -0.0674 0.0031
O 0.690 -3.733 -0.321 0.635 -3.893 0.121 0.0946 0.0404 0.1525 0.0279
O -1.244 -4.169 -1.641 -1.416 -4.393 -1.617 -0.0838 -0.2637 0.0827 0.0377
H 2.981 5.282 -1.034 2.862 4.859 -0.864 -0.0259 -0.0311 -0.0232 0.0061
H 1.371 4.554 -3.748 1.456 4.748 -3.913 -0.1428 0.1466 -0.2828 0.0315
H 3.819 2.378 -3.284 3.848 2.583 -3.115 -0.0438 0.0548 0.0205 0.0067
H 1.007 2.375 2.158 1.179 2.386 2.114 -0.0182 -0.0160 0.0020 -0.0017
H -2.297 0.069 3.764 -2.376 0.264 3.870 -0.0976 0.1104 0.2773 0.0293
H -3.349 -0.748 0.859 -3.324 -0.577 0.787 -0.0077 -0.0065 0.0204 -0.0014
H -1.723 -4.062 3.036 -1.843 -4.334 3.092 -0.0479 -0.0840 0.0190 0.0148
H 0.934 -2.615 3.908 1.126 -2.867 3.680 0.0419 -0.0050 0.0135 0.0031
H -1.393 -2.942 -2.516 -1.469 -2.774 -2.508 -0.0343 0.2358 -0.1700 0.0204

Sum of the work: 0.3270 hartree. Energy above the relaxed shape: 0.3022 hartree

# C=CCC[C@@](O)(OC)c1cccs1

27
positions, relaxed positions, forces, work
C -5.764 1.036 5.674 -5.764 1.036 5.674 0.0000 0.0006 -0.0008 0.0000
C -4.617 1.807 3.569 -4.617 1.807 3.569 -0.0009 0.0001 0.0009 0.0000
C -2.175 0.764 2.603 -2.175 0.764 2.603 0.0011 0.0000 -0.0003 0.0000
C -2.485 -0.380 -0.024 -2.485 -0.380 -0.024 0.0006 0.0010 -0.0003 0.0000
C -0.057 -1.506 -1.096 -0.057 -1.506 -1.096 0.0041 -0.0065 0.0058 0.0000
O 0.850 -3.485 0.438 0.850 -3.485 0.438 -0.0006 0.0008 -0.0009 0.0000
O -0.736 -2.396 -3.511 -0.736 -2.396 -3.511 0.0015 0.0025 0.0013 0.0000
C 1.260 -3.547 -4.891 1.260 -3.547 -4.891 0.0007 -0.0009 0.0005 0.0000
C 2.052 0.399 -1.229 2.052 0.399 -1.229 -0.1465 0.0042 -0.0928 0.0000
C 4.113 0.885 -0.304 4.266 0.447 0.094 0.1067 -0.2359 0.2294 0.1055
C 5.771 2.601 -0.480 5.771 2.601 -0.480 0.0723 0.1258 -0.0433 0.0000
C 4.656 4.138 -2.225 4.656 4.138 -2.225 0.0016 0.0342 -0.0227 0.0000
S 1.787 2.982 -3.183 1.787 2.982 -3.183 -0.0163 0.0287 -0.0298 0.0000
H -4.948 -0.426 6.846 -4.948 -0.426 6.846 0.0001 -0.0003 0.0002 0.0000
H -7.535 1.852 6.284 -7.535 1.852 6.284 0.0003 -0.0001 -0.0001 0.0000
H -5.489 3.281 2.440 -5.489 3.281 2.440 0.0000 0.0000 0.0000 0.0000
H -0.768 2.274 2.505 -0.768 2.274 2.505 -0.0002 -0.0002 0.0001 0.0000
H -1.450 -0.654 3.911 -1.450 -0.654 3.911 0.0000 0.0000 0.0000 0.0000
H -3.166 1.044 -1.351 -3.166 1.044 -1.351 -0.0001 0.0000 0.0000 0.0000
H -3.895 -1.890 0.009 -3.895 -1.890 0.009 0.0004 0.0001 -0.0002 0.0000
H -0.532 -4.644 0.664 -0.532 -4.644 0.664 0.0001 0.0002 0.0000 0.0000
H 2.055 -5.141 -3.858 2.055 -5.141 -3.858 -0.0001 0.0004 -0.0001 0.0000
H 2.759 -2.194 -5.305 2.759 -2.194 -5.305 0.0001 0.0004 -0.0001 0.0000
H 0.429 -4.204 -6.646 0.429 -4.204 -6.646 -0.0002 0.0000 -0.0002 0.0000
H 4.774 -1.012 1.423 4.774 -1.012 1.423 -0.0181 0.0513 -0.0468 0.0000
H 7.589 2.985 0.356 7.589 2.985 0.356 -0.0045 -0.0085 0.0032 0.0000
H 5.368 5.875 -3.011 5.368 5.875 -3.011 -0.0023 0.0022 -0.0029 0.0000

Sum of the work: 0.1055 hartree. Energy above the relaxed shape: 0.1190 hartree